**Electron affinities of radicals (calculated, gas phase, 298.15 K, ±0.4 kcal/mol)**

radical            anion               electron affinity (kcal/mol)
COCC1CC1C[NH]      COCC1CC1C[NH-]      19.6
[CH2]C(=O)NC1C=N1  [CH2-]C(=O)NC1C=N1  41.9